# Electron affinities of radicals (calculated, gas phase, 298.15 K, from a machine-learned potential, ±2 kJ/mol)

radical: anion | electron affinity (kJ/mol)
[CH2]C(=O)C1CCC(C=O)CC1C(C)C: [CH2-]C(=O)C1CCC(C=O)CC1C(C)C | 213
CC(=O)[C]1CCC(C=O)CC1C(C)C: CC(=O)[C-]1CCC(C=O)CC1C(C)C | 176
CC(=O)C1CC[C](C=O)CC1C(C)C: CC(=O)C1CC[C-](C=O)CC1C(C)C | 177
[CH2]C(=O)Oc1ccc(N(C)C)cn1: [CH2-]C(=O)Oc1ccc(N(C)C)cn1 | 211